**Computed conformers (isolated molecules, atoms numbered as in the SMILES, hydrogens last, machine-learned potential, ±0.004 eV)**

**COC(=O)c1cccc(NC(C)=O)c1**

conformer: shape | relative energy (eV)
1: C1-O2-C3-O4 0°; O2-C3-C5-C6 0°; C8-C9-N10-C11 -2°; C9-N10-C11-C12 -178° | 0.000
2: C1-O2-C3-O4 0°; O2-C3-C5-C6 -180°; C8-C9-N10-C11 3°; C9-N10-C11-C12 178° | 0.018
3: C1-O2-C3-O4 0°; O2-C3-C5-C6 -180°; C8-C9-N10-C11 177°; C9-N10-C11-C12 -177° | 0.038
4: C1-O2-C3-O4 0°; O2-C3-C5-C6 0°; C8-C9-N10-C11 178°; C9-N10-C11-C12 -178° | 0.066
5: C1-O2-C3-O4 0°; O2-C3-C5-C6 0°; C8-C9-N10-C11 180°; C9-N10-C11-C12 0° | 0.163

**COCc1cccc(B(O)O)c1**

1: C1-O2-C3-C4 -68°; O2-C3-C4-C5 129°; C7-C8-B9-O10 -180°; C8-B9-O10-H21 0°; C8-B9-O11-H22 -180° | 0.000
2: C1-O2-C3-C4 68°; O2-C3-C4-C5 51°; C7-C8-B9-O10 -176°; C8-B9-O10-H21 -180°; C8-B9-O11-H22 1° | 0.003
3: C1-O2-C3-C4 -180°; O2-C3-C4-C5 -176°; C7-C8-B9-O10 178°; C8-B9-O10-H21 0°; C8-B9-O11-H22 180° | 0.011

**COCc1cccc(Br)c1**

1: C1-O2-C3-C4 -69°; O2-C3-C4-C5 135° | 0.000
2: C1-O2-C3-C4 179°; O2-C3-C4-C5 180° | 0.013
3: C1-O2-C3-C4 178°; O2-C3-C4-C5 -37° | 0.021

**COCc1cccc(C(=O)O)c1**

1: C1-O2-C3-C4 69°; O2-C3-C4-C5 48°; C7-C8-C9-O10 -179°; C8-C9-O11-H21 -180° | 0.000
2: C1-O2-C3-C4 69°; O2-C3-C4-C5 47°; C7-C8-C9-O10 1°; C8-C9-O11-H21 -180° | 0.004
3: C1-O2-C3-C4 180°; O2-C3-C4-C5 2°; C7-C8-C9-O10 -180°; C8-C9-O11-H21 -180° | 0.010
4: C1-O2-C3-C4 -69°; O2-C3-C4-C5 133°; C7-C8-C9-O10 0°; C8-C9-O11-H21 180° | 0.012
5: C1-O2-C3-C4 -179°; O2-C3-C4-C5 36°; C7-C8-C9-O10 1°; C8-C9-O11-H21 -180° | 0.022

**COCc1cccc(C(C)=O)c1**

1: C1-O2-C3-C4 69°; O2-C3-C4-C5 48°; C7-C8-C9-C10 1° | 0.000
2: C1-O2-C3-C4 -70°; O2-C3-C4-C5 136°; C7-C8-C9-C10 -180° | 0.002
3: C1-O2-C3-C4 -69°; O2-C3-C4-C5 -47°; C7-C8-C9-C10 179° | 0.012
4: C1-O2-C3-C4 178°; O2-C3-C4-C5 156°; C7-C8-C9-C10 -178° | 0.014
5: C1-O2-C3-C4 -176°; O2-C3-C4-C5 26°; C7-C8-C9-C10 1° | 0.015

**COCc1cccc(C(F)F)c1**

1: C1-O2-C3-C4 70°; O2-C3-C4-C5 45°; C7-C8-C9-F10 -151° | 0.000
2: C1-O2-C3-C4 69°; O2-C3-C4-C5 47°; C7-C8-C9-F10 35° | 0.003
3: C1-O2-C3-C4 70°; O2-C3-C4-C5 -140°; C7-C8-C9-F10 24° | 0.004
4: C1-O2-C3-C4 -180°; O2-C3-C4-C5 180°; C7-C8-C9-F10 22° | 0.016
5: C1-O2-C3-C4 179°; O2-C3-C4-C5 -27°; C7-C8-C9-F10 34° | 0.019